Geometry, calculated (gas phase, Å, at the energy minimum)

**C[C@]1(CS[C@@H]2C[C@H](/C=N\O)CN2C(=O)O)CCNC1, C12H21N3O3S**

40
C12H21N3O3S
C 2.33 -1.13 -1.15
H -1.91 3.97 3.07
C 0.17 1.95 1.78
H -1.83 3.45 -0.64
C -0.09 -2.30 1.11
H 1.43 -0.29 0.68
O -0.59 -3.55 1.09
H -2.48 1.17 2.14
H -1.85 2.46 3.97
C 1.41 -1.85 -3.39
C 1.15 -0.71 -0.28
H 0.78 -3.88 -0.88
H 2.73 -0.31 -1.74
N 0.47 -1.97 -0.07
O -0.15 -1.58 2.09
H -3.05 2.68 1.41
C -0.93 3.33 -0.02
H 1.41 -0.81 -3.67
H 2.55 -3.06 -2.12
N 1.05 -2.64 -4.33
C -2.18 2.17 1.83
H 3.13 -1.49 -0.49
N -0.10 2.90 2.87
H 0.21 0.94 2.19
C 1.80 -2.29 -2.01
C -1.03 2.06 0.82
H 0.22 3.81 2.58
C -1.21 0.83 -0.07
H -1.35 -0.06 0.53
H -2.09 0.96 -0.70
H -0.95 -3.69 1.98
H -0.31 -2.86 -1.82
S 0.16 0.50 -1.22
H 1.12 2.17 1.31
H -0.85 4.21 0.61
H -0.06 3.29 -0.68
C 0.60 -2.86 -1.22
C -1.57 2.93 3.03
O 1.06 -3.98 -3.88
H 0.80 -4.46 -4.67

Rotational constants (GHz): 0.644, 0.193, 0.166

**OCc1ccccc1O, C7H8O2**

17
C7H8O2
H -2.90 -0.24 0.10
C 0.85 -0.97 0.61
H 1.91 -1.16 0.75
H -2.18 -2.13 1.55
C -0.09 -1.77 1.25
H -0.61 1.97 -1.30
C -1.85 -0.46 0.25
C 0.46 0.08 -0.21
C -0.91 0.34 -0.38
C -1.44 -1.52 1.06
H 0.23 -2.58 1.89
C 1.47 0.90 -0.96
O -1.35 1.35 -1.17
H 1.41 0.70 -2.03
O 1.23 2.31 -0.85
H 1.28 2.54 0.08
H 2.48 0.65 -0.63

Rotational constants (GHz): 3.023, 1.417, 1.006

**O=C(NCCl)OCCO, C4H8ClNO3**

17
C4H8ClNO3
H -1.32 -1.51 -0.87
Cl 2.35 -1.12 0.80
H 0.87 -1.11 -1.44
C -1.12 0.59 -1.20
H 1.99 1.20 0.78
O -1.68 0.08 1.38
C 1.83 0.45 1.55
N 0.48 0.45 1.98
O 0.25 -1.15 -2.18
H 2.49 0.61 2.39
C -1.03 -0.83 -1.68
H -2.12 0.84 -0.84
H -1.73 -0.97 -2.50
C -0.57 0.41 1.08
H -0.81 1.28 -1.98
H 0.27 -0.01 2.84
O -0.16 0.80 -0.13

Rotational constants (GHz): 1.665, 1.107, 0.758

**C=CCC(=O)O[C@H](C)C[S@@](C)=O, C8H14O3S**

26
C8H14O3S
H -0.94 -0.75 -0.60
H -2.58 -2.06 -1.94
C -2.33 -1.50 -2.84
C 0.94 0.64 2.60
H 1.96 1.02 2.71
H 0.72 2.31 -1.87
C 0.86 0.33 -1.08
H 0.29 1.52 2.59
C -0.33 -0.01 4.64
H -0.54 -0.70 5.44
O -0.34 -0.30 -4.07
O 0.87 0.86 0.26
H -2.87 -0.56 -2.88
O 0.85 -1.23 1.08
H -2.56 -2.10 -3.72
H 2.38 1.71 -1.71
H 1.14 -1.22 3.77
S -0.57 -1.17 -2.89
H -0.89 0.91 4.62
C 1.36 1.44 -1.98
H 1.33 1.12 -3.01
H 1.53 -0.53 -1.10
C 0.88 -0.04 1.26
C 0.60 -0.28 3.73
C -0.55 -0.13 -1.41
H -1.21 0.72 -1.59

Rotational constants (GHz): 1.662, 0.344, 0.306

**c1[nH]nc2c1CCCC2, C7H10N2**

19
C7H10N2
C -0.62 -1.15 -1.06
H -1.29 -2.57 0.42
C 1.16 1.97 -0.39
C 0.15 0.13 -1.08
N 1.18 1.85 -1.73
C 0.16 0.40 1.47
C 0.49 0.86 0.09
H -1.65 -0.95 -1.35
H -1.88 -0.22 1.15
H 1.05 -0.03 1.94
C -0.92 -0.68 1.40
N 0.57 0.74 -2.18
C -0.59 -1.74 0.35
H 1.58 2.49 -2.40
H -0.21 -1.84 -1.79
H -0.16 1.23 2.10
H -1.04 -1.15 2.38
H 1.61 2.81 0.11
H 0.41 -2.14 0.55

Rotational constants (GHz): 3.381, 1.521, 1.097

**O=C(Cc1ccc([N+](=O)[O-])cc1)SCC1CCC1, C13H15NO3S**

33
C13H15NO3S
H -2.98 -0.25 2.52
C -0.47 2.12 -2.65
H -2.04 -2.08 3.95
C 1.43 0.30 -1.81
C 2.06 -1.05 0.14
C 0.54 2.55 -1.81
H -0.54 -1.15 4.14
O -1.38 4.24 -2.71
O -2.37 2.67 -3.84
H 3.43 -0.26 -1.27
C 1.49 1.63 -1.39
H -1.29 0.03 0.69
C -1.37 -1.38 3.46
H -1.59 -2.30 1.51
C 0.51 -2.41 1.95
S 1.07 -2.51 0.23
O 2.36 -0.36 1.08
H -1.92 0.82 3.46
C -0.56 0.80 -3.08
H -1.37 0.51 -3.73
H 2.45 -1.59 -1.92
C -1.96 -0.09 2.86
C 2.44 -0.69 -1.29
H -0.02 0.29 1.91
H 0.57 3.58 -1.50
C -0.84 -1.73 2.05
N -1.48 3.08 -3.10
H 2.29 1.95 -0.73
C 0.40 -0.10 -2.65
H 1.28 -1.85 2.49
C -0.96 -0.23 1.69
H 0.48 -3.43 2.33
H 0.34 -1.14 -2.97

Rotational constants (GHz): 0.561, 0.218, 0.182